**Calculated conformers (isolated molecules, atoms numbered as in the SMILES, hydrogens last, machine-learned potential, ±0.004 eV)**

C1CC[C@@H]2[C@@H](C1)CSC[C@@H]1CCCC[C@@H]12

conformer	shape	relative energy (eV)
1	differs in other angles	0.000
2	differs in other angles	0.129
3	differs in other angles	0.177
4	differs in other angles	0.275

C1CC[C@@H]2[C@@H](C1)CSC[C@@H]1CCCC[C@H]12

conformer	shape	relative energy (eV)
1	C15 on C4 equatorial; C7 on C5 equatorial; C9 on C10 equatorial; C4 on C15 equatorial	0.000
2	differs in other angles	0.237
3	differs in other angles	0.272

C1CC[C@@H]2[C@H](C1)CSC[C@@H]1CCCC[C@H]12

conformer	shape	relative energy (eV)
1	C15 on C4 equatorial; C7 on C5 axial; C9 on C10 equatorial; C4 on C15 equatorial	0.000
2	differs in other angles	0.248

C1CC[C@@H]2N[C@@H]3CC[C@@H]3[C@H]2C1

conformer	shape	relative energy (eV)
1	N5 on C4 equatorial; C9 on C10 equatorial	0.000
2	N5 on C4 equatorial; C9 on C10 equatorial	0.042
3	differs in other angles	0.263

C1CC[C@@H]2N[C@@H]3CC[C@H]3[C@H]2C1

conformer	shape	relative energy (eV)
1	N5 on C4 equatorial; C9 on C10 equatorial	0.000
2	N5 on C4 equatorial; C9 on C10 equatorial	0.050
3	differs in other angles	0.143
4	differs in other angles	0.181

C1CC[C@@H]2N[C@@H]3CCC[C@@H]3[C@H]2C1

conformer	shape	relative energy (eV)
1	N5 on C4 equatorial; C10 on C11 equatorial	0.000
2	N5 on C4 equatorial; C10 on C11 equatorial	0.038
3	differs in other angles	0.208
4	differs in other angles	0.244
5	differs in other angles	0.293